**Computed electron affinities of radicals (isolated molecules, 298.15 K, machine-learned potential, ±0.5 kcal/mol)**

radical,anion,electron affinity (kcal/mol)
C[CH]C(=O)CCN,C[CH-]C(=O)CCN,40.8
CCC(=O)[CH]CN,CCC(=O)[CH-]CN,44.5
CCC(=O)CC[NH],CCC(=O)CC[NH-],27.6
CC(C)([S])CCc1ccccc1,CC(C)([S-])CCc1ccccc1,53.5
COCC([NH])CC=O,COCC([NH-])CC=O,30.7
COCC(N)[CH]C=O,COCC(N)[CH-]C=O,45.3
[O]C(=O)c1cccc(C(=O)NCCO)c1,O=C([O-])c1cccc(C(=O)NCCO)c1,93.1
O=C(O)c1cccc(C(=O)[N]CCO)c1,O=C(O)c1cccc(C(=O)[N-]CCO)c1,80.2
[O]CCNC(=O)c1cccc(C(=O)O)c1,O=C(O)c1cccc(C(=O)NCC[O-])c1,64.1
O=C[CH]CCCC(F)(F)F,O=C[CH-]CCCC(F)(F)F,50.3
[C]#CC=CNC(C)C=C,[C-]#CC=CNC(C)C=C,56.2
C#CC=C[N]C(C)C=C,C#CC=C[N-]C(C)C=C,39.9
CN(C)c1cccc([N]C(=O)CS)c1,CN(C)c1cccc([N-]C(=O)CS)c1,67.1
CN(C)c1cccc(NC(=O)[CH]S)c1,CN(C)c1cccc(NC(=O)[CH-]S)c1,46.3
CN(C)c1cccc(NC(=O)C[S])c1,CN(C)c1cccc(NC(=O)C[S-])c1,64.9
[C]#Cc1coc(CC)n1,[C-]#Cc1coc(CC)n1,72.5